**Geometry of CN(C)[C@H]1CC[C@H]2C[C@@H](SC[C@H]3CCC[C@H]3[N+](=O)[O-])CN[C@@H]2S1, C16H29N3O2S2 (calculated, isolated molecules, Å, at the energy minimum)**

52
C16H29N3O2S2
C -6.0673 -1.7067 0.4961
N -4.9851 -2.3369 1.2354
C -5.3467 -2.5268 2.6293
C -3.6999 -1.7075 1.0897
C -3.2408 -1.6093 -0.3535
C -1.7426 -1.3214 -0.4597
C -1.2196 -0.3204 0.5792
C 0.0402 0.3689 0.0500
C 0.5649 1.4189 1.0185
S 1.9647 2.3579 0.3442
C 3.2834 1.1131 0.4138
C 4.2974 1.3560 -0.6904
C 5.5285 0.4513 -0.6463
C 6.1894 0.7285 -1.9928
C 5.0123 0.7981 -2.9772
C 3.7914 1.2518 -2.1447
N 2.7018 0.2323 -2.3013
O 1.7010 0.5579 -2.9175
O 2.8938 -0.8808 -1.8228
C -0.5499 2.4159 1.3359
N -1.7536 1.7724 1.8433
C -2.2571 0.7344 0.9553
S -3.6705 0.0038 1.8428
H -6.2686 -0.6816 0.8297
H -6.9677 -2.3021 0.6354
H -5.8382 -1.6881 -0.5663
H -4.5319 -3.0268 3.1514
H -5.5611 -1.5820 3.1469
H -6.2333 -3.1562 2.6859
H -2.9912 -2.3120 1.6587
H -3.4762 -2.5517 -0.8522
H -3.8072 -0.8240 -0.8556
H -1.1790 -2.2507 -0.3586
H -1.5284 -0.9405 -1.4603
H -0.9693 -0.8520 1.5046
H -0.1943 0.8650 -0.8968
H 0.7970 -0.3861 -0.1751
H 0.8948 0.9532 1.9521
H 2.8462 0.1213 0.3151
H 3.7854 1.1703 1.3793
H 4.6495 2.3903 -0.6044
H 6.1718 0.6765 0.2030
H 5.2157 -0.5915 -0.5798
H 6.9181 -0.0257 -2.2811
H 6.7040 1.6899 -1.9552
H 4.8129 -0.1897 -3.3888
H 5.1917 1.4743 -3.8090
H 3.3361 2.1704 -2.4949
H -0.8107 2.9587 0.4225
H -0.2125 3.1489 2.0673
H -1.5756 1.3596 2.7524
H -2.6138 1.2308 0.0468

Rotational constants (GHz): 0.551, 0.090, 0.083